**Reaction enthalpies from bond strengths (computed, isolated molecules, 298.15 K, bond dissociation enthalpies in kcal/mol, machine-learned potential, ±0.5 kcal/mol)**

CCCSSCCN + OO → CCCSSCCO + NO; broken C-N in CCCSSCCN 85.4, O-O in OO 50.1; formed C-O in CCCSSCCO 94.4, N-O in NO 63.6; ΔH 135.5 - 158.0 = -22.5 kcal/mol

COC(=O)C1CCC(=O)O1 + S → COC(=O)S + O=C1CCCO1; broken C-C in COC(=O)C1CCC(=O)O1 88.8, S-H in S 90.9; formed C-S in COC(=O)S 79.3, C-H in O=C1CCCO1 97.0; ΔH 179.7 - 176.3 = 3.4 kcal/mol